# Conformers, calculated (gas phase, atoms numbered as in the SMILES, hydrogens last, ±0.4 kJ/mol)

## CC(C)(C)C[C@H](F)[C@@H]1CO1

conformer,shape,relative energy (kJ/mol)
1,C1-C2-C5-C6 -56°; C2-C5-C6-F7 -69°; C5-C6-C8-C9 -92°,0.0
2,C1-C2-C5-C6 62°; C2-C5-C6-F7 -70°; C5-C6-C8-C9 134°,0.4
3,C1-C2-C5-C6 168°; C2-C5-C6-F7 -170°; C5-C6-C8-C9 -105°,5.5
4,C1-C2-C5-C6 52°; C2-C5-C6-F7 -171°; C5-C6-C8-C9 119°,5.7
5,C1-C2-C5-C6 74°; C2-C5-C6-F7 71°; C5-C6-C8-C9 154°,7.9

## CC(=O)/C=C/N=[N+]=[N-]

conformer,shape,relative energy (kJ/mol)
1,C1-C2-C4-C5 -180°; C4-C5-N6-N7 180°,0.0
2,C1-C2-C4-C5 0°; C4-C5-N6-N7 -180°,2.7